**Heats of reaction (computed, gas phase, 298.15 K, machine-learned potential, ±0.6 kcal/mol)**

| reaction | type | reaction enthalpy (kcal/mol) | Gibbs energy of reaction (kcal/mol) |
| --- | --- | --- | --- |
| O=CC(O)C(O)C1CC1 ⇌ O=CC(O)C(=O)C1CC1 + [H][H] (hydrogen) | loss of hydrogen from the alcohol | 13.2 | 4.3 |
| O=CC(O)C(O)C1CC1 + C#N (hydrogen cyanide) ⇌ N#CC(O)C(O)C(O)C1CC1 | addition of hydrogen cyanide to the carbonyl group | -14.3 | -2.5 |
| CCCOCOC + C (methane) ⇌ CCC (propane) + COCOC | exchange of groups with methane | 5.8 | 4.5 |
| CCCOCOC + ClCl (chlorine) ⇌ CCCOCOCCl + Cl (hydrogen chloride) | chlorination of a saturated carbon | -30.5 | -29.7 |
| CC(C)CC(C)(C)C + C (methane) ⇌ CC(C)C (isobutane) + CCC(C)C | exchange of groups with methane | 2.4 | 0.3 |
| CC(C)CC(C)(C)C + ClCl (chlorine) ⇌ CC(C)(C)CC(C)(C)Cl + Cl (hydrogen chloride) | chlorination of a saturated carbon | -31.2 | -29.7 |